Computed bond lengths and angles (gas phase, atoms numbered as in the SMILES, hydrogens last)

COC(=O)[C@@H]1C[C@H](/C=N\c2ccc(Cl)cc2C=O)C1:

bond,length (Å)
C1-O2,1.434
O2-C3,1.340
C3=O4,1.206
C3-C5,1.499
C5-C6,1.544
C6-C7,1.547
C7-C8,1.490
C8=N9,1.274
N9-C10,1.408
C10:C11,1.398
C11:C12,1.384
C12:C13,1.395
C13-Cl14,1.731
C13:C15,1.379
C15:C16,1.399
C16-C17,1.480
C17=O18,1.212
C7-C19,1.554
C19-C5,1.548
C16:C10,1.401
C1-H20,1.086
C1-H21,1.083
C1-H22,1.086
C5-H23,1.087
C6-H24,1.087
C6-H25,1.090
C7-H26,1.089
C8-H27,1.090
C11-H28,1.081
C12-H29,1.080
C15-H30,1.081
C17-H31,1.100
C19-H32,1.090
C19-H33,1.087

angle,value (degrees)
C1-O2-C3,114.4
O2-C3-O4,123.6
O2-C3-C5,112.4
O4-C3-C5,124.0
C3-C5-C6,116.4
C3-C5-C19,115.7
C6-C5-C19,87.7
C5-C6-C7,89.1
C6-C7-C8,117.2
C6-C7-C19,87.4
C8-C7-C19,116.5
C7-C8-N9,128.3
C8-N9-C10,119.8
N9-C10-C11,118.5

COC(=O)[C@@H]1C[C@@H](/C=N/c2ccc(Cl)cc2C=O)C1:

bond,length (Å)
C1-O2,1.433
O2-C3,1.341
C3=O4,1.207
C3-C5,1.500
C5-C6,1.558
C6-C7,1.538
C7-C8,1.484
C8=N9,1.274
N9-C10,1.409
C10:C11,1.398
C11:C12,1.387
C12:C13,1.392
C13-Cl14,1.730
C13:C15,1.383
C15:C16,1.394
C16-C17,1.483
C17=O18,1.212
C7-C19,1.556
C19-C5,1.542
C16:C10,1.402
C1-H20,1.087
C1-H21,1.084
C1-H22,1.087
C5-H23,1.086
C6-H24,1.087
C6-H25,1.087
C7-H26,1.091
C8-H27,1.096
C11-H28,1.081
C12-H29,1.080
C15-H30,1.080
C17-H31,1.099
C19-H32,1.086
C19-H33,1.089

angle,value (degrees)
C1-O2-C3,114.5
O2-C3-O4,123.4
O2-C3-C5,111.2
O4-C3-C5,125.4
C3-C5-C6,110.4
C3-C5-C19,112.7
C6-C5-C19,88.6
C5-C6-C7,88.8
C6-C7-C8,118.9
C6-C7-C19,88.8
C8-C7-C19,116.9
C7-C8-N9,122.0
C8-N9-C10,118.2
N9-C10-C11,121.5

COC(=O)[C@@H]1C[C@@H](/C=N\c2ccc(Cl)cc2C=O)C1:

bond,length (Å)
C1-O2,1.434
O2-C3,1.341
C3=O4,1.206
C3-C5,1.502
C5-C6,1.541
C6-C7,1.552
C7-C8,1.489
C8=N9,1.275
N9-C10,1.409
C10:C11,1.397
C11:C12,1.386
C12:C13,1.393
C13-Cl14,1.730
C13:C15,1.381
C15:C16,1.396
C16-C17,1.481
C17=O18,1.212
C7-C19,1.548
C19-C5,1.556
C16:C10,1.401
C1-H20,1.087
C1-H21,1.086
C1-H22,1.083
C5-H23,1.086
C6-H24,1.089
C6-H25,1.086
C7-H26,1.087
C8-H27,1.091
C11-H28,1.081
C12-H29,1.080
C15-H30,1.080
C17-H31,1.099
C19-H32,1.090
C19-H33,1.087

angle,value (degrees)
C1-O2-C3,114.4
O2-C3-O4,123.5
O2-C3-C5,111.2
O4-C3-C5,125.2
C3-C5-C6,112.4
C3-C5-C19,110.4
C6-C5-C19,87.9
C5-C6-C7,89.3
C6-C7-C8,116.9
C6-C7-C19,87.8
C8-C7-C19,116.9
C7-C8-N9,128.7
C8-N9-C10,119.8
N9-C10-C11,120.8

C#CCCOCOCC(F)(F)F:

bond,length (Å)
C1#C2,1.205
C2-C3,1.462
C3-C4,1.517
C4-O5,1.419
O5-C6,1.393
C6-O7,1.410
O7-C8,1.407
C8-C9,1.512
C9-F10,1.339
C9-F11,1.338
C9-F12,1.332
C1-H13,1.062
C3-H14,1.090
C3-H15,1.091
C4-H16,1.091
C4-H17,1.094
C6-H18,1.088
C6-H19,1.091
C8-H20,1.090
C8-H21,1.088

angle,value (degrees)
C1-C2-C3,178.8
C2-C3-C4,112.0
C3-C4-O5,107.8
C4-O5-C6,113.3
O5-C6-O7,112.3
C6-O7-C8,113.7
O7-C8-C9,111.0
C8-C9-F10,112.1
C8-C9-F11,109.9
C8-C9-F12,112.1
F10-C9-F11,107.6
F10-C9-F12,107.3
F11-C9-F12,107.7